## Computed conformers (isolated molecules, atoms numbered as in the SMILES, hydrogens last, ±0.004 eV)

### C[Si](C)(C)CC(=O)NCC=O

conformer	shape	ΔE (eV)
1	C1-Si2-C5-C6 -169°; Si2-C5-C6-O7 -72°; C5-C6-N8-C9 -176°; C6-N8-C9-C10 178°; N8-C9-C10-O11 0°	0.000
2	C1-Si2-C5-C6 -48°; Si2-C5-C6-O7 89°; C5-C6-N8-C9 166°; C6-N8-C9-C10 -74°; N8-C9-C10-O11 -7°	0.019
3	C1-Si2-C5-C6 -62°; Si2-C5-C6-O7 3°; C5-C6-N8-C9 -179°; C6-N8-C9-C10 178°; N8-C9-C10-O11 0°	0.071

### C[Si](C)(C)CC(=O)NCF

conformer	shape	ΔE (eV)
1	C1-Si2-C5-C6 64°; Si2-C5-C6-O7 -80°; C5-C6-N8-C9 -166°; C6-N8-C9-F10 86°	0.000
2	C1-Si2-C5-C6 -179°; Si2-C5-C6-O7 -82°; C5-C6-N8-C9 -165°; C6-N8-C9-F10 86°	0.000
3	C1-Si2-C5-C6 45°; Si2-C5-C6-O7 65°; C5-C6-N8-C9 0°; C6-N8-C9-F10 77°	0.080
4	C1-Si2-C5-C6 9°; Si2-C5-C6-O7 -85°; C5-C6-N8-C9 -16°; C6-N8-C9-F10 -79°	0.103
5	C1-Si2-C5-C6 -59°; Si2-C5-C6-O7 -6°; C5-C6-N8-C9 -11°; C6-N8-C9-F10 -77°	0.120

### C[Si](C)(C)CC(=O)NCS

conformer	shape	ΔE (eV)
1	C1-Si2-C5-C6 -61°; Si2-C5-C6-O7 -83°; C5-C6-N8-C9 -168°; C6-N8-C9-S10 72°; N8-C9-S10-H25 -71°	0.000
2	C1-Si2-C5-C6 -51°; Si2-C5-C6-O7 -70°; C5-C6-N8-C9 176°; C6-N8-C9-S10 -75°; N8-C9-S10-H25 69°	0.024
3	C1-Si2-C5-C6 178°; Si2-C5-C6-O7 -78°; C5-C6-N8-C9 175°; C6-N8-C9-S10 -75°; N8-C9-S10-H25 69°	0.028

### C[Si](C)(C)CC(=O)NC[SiH3]

conformer	shape	ΔE (eV)
1	C1-Si2-C5-C6 71°; Si2-C5-C6-O7 -70°; C5-C6-N8-C9 -175°; C6-N8-C9-Si10 127°	0.000
2	C1-Si2-C5-C6 -172°; Si2-C5-C6-O7 -70°; C5-C6-N8-C9 -175°; C6-N8-C9-Si10 99°	0.000
3	C1-Si2-C5-C6 -180°; Si2-C5-C6-O7 -77°; C5-C6-N8-C9 -174°; C6-N8-C9-Si10 90°	0.002
4	C1-Si2-C5-C6 71°; Si2-C5-C6-O7 -73°; C5-C6-N8-C9 -172°; C6-N8-C9-Si10 -144°	0.013
5	C1-Si2-C5-C6 54°; Si2-C5-C6-O7 70°; C5-C6-N8-C9 -180°; C6-N8-C9-Si10 95°	0.015

### C[Si](C)(C)CNC(=O)CC#N

conformer	shape	ΔE (eV)
1	C1-Si2-C5-N6 -60°; Si2-C5-N6-C7 -96°; C5-N6-C7-O8 -3°; N6-C7-C9-C10 -4°	0.000
2	C1-Si2-C5-N6 180°; Si2-C5-N6-C7 -112°; C5-N6-C7-O8 -3°; N6-C7-C9-C10 -7°	0.005
3	C1-Si2-C5-N6 -176°; Si2-C5-N6-C7 -125°; C5-N6-C7-O8 -2°; N6-C7-C9-C10 -6°	0.008

### C[Si](C)(C)CNC(=O)CC1CCC1

conformer	shape	ΔE (eV)
1	C1-Si2-C5-N6 67°; Si2-C5-N6-C7 -89°; C5-N6-C7-O8 -3°; N6-C7-C9-C10 -111°; C7-C9-C10-C11 70°	0.000
2	C1-Si2-C5-N6 -178°; Si2-C5-N6-C7 101°; C5-N6-C7-O8 3°; N6-C7-C9-C10 134°; C7-C9-C10-C11 -69°	0.006
3	C1-Si2-C5-N6 -177°; Si2-C5-N6-C7 -91°; C5-N6-C7-O8 -1°; N6-C7-C9-C10 -102°; C7-C9-C10-C11 -52°	0.018
4	C1-Si2-C5-N6 58°; Si2-C5-N6-C7 -94°; C5-N6-C7-O8 -5°; N6-C7-C9-C10 -99°; C7-C9-C10-C11 -66°	0.022
5	C1-Si2-C5-N6 -50°; Si2-C5-N6-C7 -86°; C5-N6-C7-O8 -5°; N6-C7-C9-C10 -75°; C7-C9-C10-C11 -167°	0.041